**Bond lengths and angles (calculated, isolated molecules, atoms numbered as in the SMILES, hydrogens last)**

CO[C@@H]1C[C@](O)(NC(=O)c2nnc[nH]2)C[C@H]1NCc1ccnnn1:

bond     length (Å)
C1-O2    1.412
O2-C3    1.412
C3-C4    1.533
C4-C5    1.528
C5-O6    1.412
C5-N7    1.452
N7-C8    1.340
C8=O9    1.229
C8-C10   1.476
C10:N11  1.308
N11:N12  1.376
N12:C13  1.311
C13:N14  1.357
C5-C15   1.517
C15-C16  1.543
C16-N17  1.458
N17-C18  1.449
C18-C19  1.506
C19:C20  1.384
C20:C21  1.379
C21:N22  1.337
N22:N23  1.321
N23:N24  1.321
C16-C3   1.542
N24:C19  1.339
N14:C10  1.354

angle      value (degrees)
C1-O2-C3   112.2
O2-C3-C4   114.1
O2-C3-C16  108.5
C4-C3-C16  106.1
C3-C4-C5   102.4
C4-C5-O6   110.4
C4-C5-N7   113.6
C4-C5-C15  103.0
O6-C5-N7   110.3
O6-C5-C15  106.8
N7-C5-C15  112.2
C5-N7-C8   121.4
N7-C8-O9   124.9
N7-C8-C10  114.6

CO[C@@H]1C[C@@](O)([N+](=O)[O-])c2nnc(N(C)c3cnn[nH]3)nc2O1:

bond     length (Å)
C1-O2    1.424
O2-C3    1.369
C3-C4    1.513
C4-C5    1.517
C5-O6    1.363
C5-N7    1.563
N7=O8    1.225
N7-O9    1.209
C5-C10   1.499
C10:N11  1.312
N11:N12  1.323
N12:C13  1.349
C13-N14  1.363
N14-C15  1.459
N14-C16  1.392
C16:C17  1.378
C17:N18  1.359
N18:N19  1.299
N19:N20  1.344
C13:N21  1.344
N21:C22  1.309
C22-O23  1.324
O23-C3   1.461
C22:C10  1.410
N20:C16  1.349

angle      value (degrees)
C1-O2-C3   113.4
O2-C3-C4   107.4
O2-C3-O23  106.9
C4-C3-O23  112.5
C3-C4-C5   114.4
C4-C5-O6   109.6
C4-C5-N7   109.0
C4-C5-C10  110.0
O6-C5-N7   108.8
O6-C5-C10  113.8
N7-C5-C10  105.5
C5-N7-O8   115.5
C5-N7-O9   118.3
O8-N7-O9   126.2